Calculated enthalpies of isomers of C8H11BOS (isolated molecules, 298.15 K, machine-learned potential, ±0.5 kcal/mol)

isomer: relative enthalpy (kcal/mol)
C[S@](=O)BCc1ccccc1: 20.3
COc1ccc(BCS)cc1: 10.8
CC(=O)CCBc1cccs1: 2.5
CSBCOc1ccccc1: 0.0